**Enthalpies of isomers of C9H5F3N4O, calculated (gas phase, 298.15 K, machine-learned potential, ±3 kJ/mol)**

isomer: relative enthalpy (kJ/mol)
- NC(=O)c1nc(C(F)(F)F)cc2cncnc12: 0.0
- O=C(c1cccc(C(F)(F)F)c1)n1cnnn1: 159.6
- O=C(c1nnn[nH]1)c1ccccc1C(F)(F)F: 172.9
- FC(F)(F)c1nnncc1Oc1ccncc1: 303.6
- O/N=C/c1nnnc2cc(C(F)(F)F)ccc12: 339.1